Geometry and vibrations, calculated (isolated molecules, Å, at the energy minimum)

CC(C)CC(=O)N(C)Cc1ccccc1, C13H19NO

Harmonic vibrations (cm^-1): 10, 28, 47, 58, 73, 96, 143, 162, 208, 229, 242, 263, 272, 300, 350, 403, 411, 421, 442, 464, 525, 579, 616, 628, 632, 715, 760, 822, 832, 854, 867, 915, 928, 934, 954, 978, 989, 994, 1011, 1016, 1018, 1051, 1101, 1121, 1131, 1157, 1168, 1174, 1199, 1208, 1219, 1235, 1268, 1294, 1317, 1340, 1362, 1371, 1385, 1395, 1404, 1420, 1454, 1464, 1476, 1487, 1493, 1496, 1500, 1501, 1511, 1521, 1532, 1542, 1633, 1654, 1706, 3018, 3022, 3024, 3025, 3049, 3057, 3070, 3078, 3093, 3101, 3109, 3132, 3135, 3166, 3180, 3184, 3188, 3196, 3207
Zero-point energy: 186.6 kcal/mol
Entropy at 298.15 K (vibrations below 60 cm^-1 counted as 60): 529.2 J/(mol K)
Rotational constants (GHz): 1.398, 0.270, 0.258

34
C13H19NO
C 3.85 -0.71 0.89
C 3.18 -0.38 -0.44
C 3.98 -0.96 -1.60
C 1.76 -0.92 -0.48
C 0.82 -0.18 0.45
O 1.15 0.87 0.99
N -0.41 -0.73 0.67
C -0.98 -1.82 -0.09
C -1.35 -0.02 1.54
C -2.32 0.83 0.76
C -1.87 1.99 0.12
C -2.75 2.77 -0.62
C -4.09 2.40 -0.73
C -4.55 1.26 -0.09
C -3.66 0.47 0.65
H 4.87 -0.32 0.92
H 3.30 -0.28 1.72
H 3.91 -1.79 1.03
H 3.13 0.70 -0.54
H 4.03 -2.05 -1.53
H 3.54 -0.70 -2.56
H 5.01 -0.59 -1.59
H 1.76 -1.98 -0.24
H 1.36 -0.83 -1.50
H -0.24 -2.28 -0.73
H -1.80 -1.47 -0.71
H -1.37 -2.58 0.59
H -1.90 -0.77 2.12
H -0.76 0.59 2.21
H -0.83 2.27 0.21
H -2.39 3.66 -1.11
H -4.77 3.01 -1.30
H -5.58 0.97 -0.17
H -4.02 -0.42 1.15

CC(C)CC(=O)N(C)Cc1ccco1, C11H17NO2

Harmonic vibrations (cm^-1): 26, 38, 42, 64, 92, 104, 140, 164, 214, 230, 239, 261, 288, 318, 368, 404, 412, 443, 484, 584, 609, 628, 669, 716, 747, 821, 828, 854, 879, 899, 912, 934, 956, 966, 981, 988, 1020, 1032, 1101, 1118, 1133, 1159, 1167, 1171, 1207, 1228, 1243, 1257, 1274, 1313, 1317, 1370, 1380, 1396, 1405, 1420, 1429, 1441, 1463, 1469, 1495, 1500, 1505, 1510, 1511, 1521, 1532, 1552, 1642, 1723, 3021, 3022, 3025, 3031, 3051, 3061, 3076, 3092, 3094, 3096, 3102, 3110, 3126, 3175, 3254, 3268, 3294
Zero-point energy: 167.6 kcal/mol
Entropy at 298.15 K (vibrations below 60 cm^-1 counted as 60): 514.8 J/(mol K)
Rotational constants (GHz): 0.931, 0.451, 0.365

31
C11H17NO2
C -0.15 -2.14 -1.75
C 0.32 -0.85 -2.40
C -0.62 -0.45 -3.53
C 0.41 0.28 -1.38
C 1.51 0.06 -0.36
O 2.41 -0.74 -0.55
N 1.47 0.83 0.77
C 2.45 0.61 1.82
C 0.37 1.71 1.09
C -0.74 1.00 1.80
C -1.01 -0.31 2.01
C -2.25 -0.34 2.73
C -2.62 0.95 2.90
O -1.71 1.79 2.34
H 0.55 -2.46 -0.98
H -0.22 -2.94 -2.49
H -1.14 -2.01 -1.31
H 1.32 -1.01 -2.81
H -1.63 -0.27 -3.15
H -0.68 -1.23 -4.28
H -0.28 0.47 -4.03
H 0.60 1.23 -1.88
H -0.56 0.38 -0.88
H 1.99 0.16 2.70
H 2.89 1.56 2.11
H 3.22 -0.05 1.43
H -0.00 2.19 0.19
H 0.75 2.51 1.73
H -0.41 -1.14 1.69
H -2.78 -1.21 3.08
H -3.46 1.42 3.38

CC(C)CN(C)C(=O)CC(=O)O, C8H15NO3

Harmonic vibrations (cm^-1): 29, 52, 58, 86, 106, 118, 168, 210, 229, 263, 277, 307, 334, 385, 416, 430, 452, 475, 504, 649, 656, 709, 831, 854, 896, 909, 931, 935, 967, 976, 980, 1004, 1114, 1145, 1163, 1176, 1209, 1241, 1273, 1291, 1313, 1334, 1340, 1381, 1402, 1411, 1428, 1438, 1449, 1484, 1493, 1498, 1503, 1507, 1514, 1517, 1520, 1546, 1673, 1831, 3027, 3030, 3034, 3039, 3045, 3074, 3101, 3105, 3117, 3118, 3120, 3120, 3131, 3166, 3275
Zero-point energy: 145.7 kcal/mol
Entropy at 298.15 K (vibrations below 60 cm^-1 counted as 60): 486.8 J/(mol K)
Rotational constants (GHz): 1.460, 0.514, 0.425

27
C8H15NO3
C -0.02 0.13 2.05
C -1.34 0.07 1.29
C -2.31 1.13 1.77
C -1.12 0.23 -0.22
N -0.26 -0.79 -0.79
C -0.77 -2.15 -0.78
C 1.01 -0.60 -1.20
O 1.70 -1.56 -1.55
C 1.55 0.82 -1.23
C 2.97 1.04 -1.76
O 3.40 2.16 -1.81
O 3.66 -0.03 -2.13
H 0.69 -0.62 1.70
H 0.43 1.11 1.95
H -0.19 -0.04 3.11
H -1.79 -0.92 1.45
H -1.89 2.13 1.61
H -2.51 1.02 2.83
H -3.26 1.08 1.24
H -0.69 1.22 -0.41
H -2.08 0.20 -0.73
H -1.85 -2.12 -0.84
H -0.48 -2.67 0.14
H -0.36 -2.70 -1.62
H 1.53 1.24 -0.23
H 0.90 1.45 -1.84
H 3.09 -0.82 -1.99

CC(C)CN(C)C(=O)CC(N)=O, C8H16N2O2

Harmonic vibrations (cm^-1): 29, 57, 64, 88, 95, 148, 166, 204, 233, 264, 281, 303, 350, 383, 395, 411, 421, 456, 471, 528, 582, 632, 686, 738, 829, 836, 909, 914, 940, 964, 969, 982, 1015, 1100, 1126, 1146, 1162, 1165, 1210, 1218, 1278, 1306, 1310, 1341, 1372, 1381, 1400, 1411, 1429, 1445, 1473, 1487, 1496, 1500, 1502, 1510, 1514, 1522, 1537, 1628, 1693, 1765, 3025, 3029, 3029, 3032, 3037, 3093, 3104, 3107, 3107, 3112, 3117, 3133, 3164, 3177, 3565, 3716
Zero-point energy: 153.4 kcal/mol
Entropy at 298.15 K (vibrations below 60 cm^-1 counted as 60): 488.9 J/(mol K)
Rotational constants (GHz): 1.116, 0.770, 0.552

28
C8H16N2O2
C -1.86 -0.26 2.35
C -1.01 0.52 1.36
C -1.69 0.62 0.01
C 0.36 -0.15 1.25
N 1.26 0.51 0.32
C 1.56 1.90 0.59
C 1.63 0.02 -0.89
O 2.13 0.73 -1.75
C 1.40 -1.45 -1.19
C 0.12 -1.65 -1.98
N 0.06 -0.92 -3.12
O -0.75 -2.42 -1.62
H -1.37 -0.34 3.32
H -2.05 -1.27 1.98
H -2.83 0.23 2.50
H -0.86 1.53 1.76
H -1.87 -0.37 -0.41
H -2.66 1.12 0.10
H -1.09 1.18 -0.71
H 0.83 -0.18 2.24
H 0.20 -1.18 0.93
H 0.78 2.57 0.22
H 2.49 2.17 0.10
H 1.66 2.03 1.67
H 1.36 -2.09 -0.31
H 2.25 -1.75 -1.81
H 0.74 -0.20 -3.28
H -0.80 -0.93 -3.64

CC(C)CN(C)C(=O)CCO, C8H17NO2

Harmonic vibrations (cm^-1): 42, 53, 72, 96, 119, 151, 196, 227, 229, 261, 278, 296, 334, 393, 413, 438, 451, 505, 590, 604, 665, 782, 833, 902, 908, 933, 951, 970, 980, 1000, 1076, 1108, 1116, 1143, 1163, 1172, 1208, 1220, 1258, 1284, 1313, 1338, 1365, 1382, 1400, 1403, 1410, 1426, 1440, 1444, 1459, 1482, 1492, 1497, 1504, 1505, 1511, 1512, 1518, 1539, 1692, 3024, 3028, 3028, 3030, 3031, 3037, 3042, 3093, 3100, 3103, 3104, 3105, 3115, 3117, 3126, 3168, 3762
Zero-point energy: 157.3 kcal/mol
Entropy at 298.15 K (vibrations below 60 cm^-1 counted as 60): 474.7 J/(mol K)
Rotational constants (GHz): 1.708, 0.619, 0.533

28
C8H17NO2
C 0.14 -2.73 -1.72
C -0.56 -1.68 -0.87
C -1.05 -0.52 -1.73
C 0.39 -1.20 0.22
N -0.20 -0.24 1.14
C -1.31 -0.71 1.94
C 0.08 1.09 1.15
O -0.58 1.86 1.84
C 1.23 1.60 0.30
C 1.47 3.08 0.54
O 0.36 3.86 0.17
H 0.47 -3.58 -1.11
H 1.01 -2.31 -2.21
H -0.53 -3.11 -2.49
H -1.43 -2.14 -0.39
H -1.51 0.26 -1.13
H -0.22 -0.07 -2.28
H -1.78 -0.86 -2.46
H 1.28 -0.76 -0.24
H 0.73 -2.06 0.81
H -2.26 -0.66 1.40
H -1.12 -1.74 2.23
H -1.40 -0.09 2.83
H 2.14 1.03 0.53
H 1.00 1.44 -0.75
H 1.72 3.24 1.59
H 2.31 3.41 -0.07
H -0.35 3.59 0.76